## Enthalpies of isomers, computed (isolated molecules, 298.15 K)

### C6H11NO2 (±0.8 kJ/mol)

isomer,ΔH relative to the lowest isomer listed (kJ/mol)
CC(=O)[C@H]1C[C@H](N)CO1,7.1
CC(=O)[C@H]1C[C@@H](N)CO1,0.0

### C7H12O2 (±0.8 kJ/mol)

isomer,ΔH relative to the lowest isomer listed (kJ/mol)
C[C@H]1CCC[C@H](C=O)O1,4.5
C[C@H]1CCC[C@@H](C=O)O1,0.0

### C11H17F2NO3S (±1.2 kJ/mol)

isomer,ΔH relative to the lowest isomer listed (kJ/mol)
CO[C@]12SC[C@H]1OC[C@@H](C)C[C@@]2(C(N)=O)C(F)F,7.2
CO[C@]12SC[C@H]1OC[C@H](C)C[C@]2(C(N)=O)C(F)F,1.2
CO[C@]12SC[C@H]1OC[C@H](C)C[C@@]2(C(N)=O)C(F)F,0.2
CO[C@]12SC[C@H]1OC[C@@H](C)C[C@]2(C(N)=O)C(F)F,0.0

### C12H17BO2 (±3 kJ/mol)

isomer,ΔH relative to the lowest isomer listed (kJ/mol)
OB(O)[C@H]1CC[C@@H](Cc2ccccc2)C1,21.2
OB(O)[C@@H]1CC[C@@H](c2ccccc2)CC1,0.0